Conformers (computed, gas phase, atoms numbered as in the SMILES, hydrogens last, machine-learned potential, ±0.4 kJ/mol)

NC(=O)CC(=O)[C@@H](O)[C@@H]1CO1:

conformer,shape,relative energy (kJ/mol)
1,H12-N1-C2-O3 2°; N1-C2-C4-C5 129°; C2-C4-C5-O6 -94°; C4-C5-C7-O8 -19°; C5-C7-O8-H17 -47°; hydrogen bond O8-H···O3 1.84 Å,0.00
2,H12-N1-C2-O3 -167°; N1-C2-C4-C5 -40°; C2-C4-C5-O6 37°; C4-C5-C7-O8 -179°; C5-C7-O8-H17 -2°; hydrogen bond N1-H···O6 2.03 Å; hydrogen bond O8-H···O6 1.99 Å,3.33
3,H12-N1-C2-O3 160°; N1-C2-C4-C5 154°; C2-C4-C5-O6 128°; C4-C5-C7-O8 -177°; C5-C7-O8-H17 -3°; hydrogen bond O8-H···O6 1.99 Å,4.86
4,H12-N1-C2-O3 -11°; N1-C2-C4-C5 -167°; C2-C4-C5-O6 -97°; C4-C5-C7-O8 -175°; C5-C7-O8-H17 -4°; hydrogen bond O8-H···O6 2.00 Å,6.70
5,H12-N1-C2-O3 3°; N1-C2-C4-C5 -160°; C2-C4-C5-O6 104°; C4-C5-C7-O8 176°; C5-C7-O8-H17 1°; hydrogen bond O8-H···O6 2.00 Å,7.22

NC(=O)CC(=O)[C@@H](O)[C@H]1CO1:

conformer,shape,relative energy (kJ/mol)
1,H12-N1-C2-O3 175°; N1-C2-C4-C5 129°; C2-C4-C5-O6 -95°; C4-C5-C7-O8 -23°; C5-C7-O8-H17 -42°; hydrogen bond O8-H···O3 1.81 Å,0.00
2,H12-N1-C2-O3 167°; N1-C2-C4-C5 57°; C2-C4-C5-O6 -79°; C4-C5-C7-O8 177°; C5-C7-O8-H17 10°; hydrogen bond O8-H···O6 2.02 Å,1.95
3,H12-N1-C2-O3 -171°; N1-C2-C4-C5 -96°; C2-C4-C5-O6 107°; C4-C5-C7-O8 -5°; C5-C7-O8-H17 57°; hydrogen bond O8-H···O3 1.87 Å,2.15
4,H12-N1-C2-O3 -2°; N1-C2-C4-C5 -116°; C2-C4-C5-O6 123°; C4-C5-C7-O8 -173°; C5-C7-O8-H17 -2°; hydrogen bond O8-H···O6 1.98 Å,5.24
5,H12-N1-C2-O3 -167°; N1-C2-C4-C5 -50°; C2-C4-C5-O6 55°; C4-C5-C7-O8 164°; C5-C7-O8-H17 18°; hydrogen bond N1-H···O6 2.12 Å; hydrogen bond O8-H···O6 2.05 Å,8.84

C=C[C@@H](N)c1cc2cc(N)oc2c(Cl)n1:

conformer,shape,relative energy (kJ/mol)
1,C1-C2-C3-N4 116°; C2-C3-N4-H20 73°; C2-C3-C5-C6 105°; C8-C9-N10-H24 24°,0.00
2,C1-C2-C3-N4 124°; C2-C3-N4-H20 -72°; C2-C3-C5-C6 19°; C8-C9-N10-H24 -156°,1.42
3,C1-C2-C3-N4 127°; C2-C3-N4-H20 -175°; C2-C3-C5-C6 -90°; C8-C9-N10-H24 157°,1.68
4,C1-C2-C3-N4 5°; C2-C3-N4-H20 -175°; C2-C3-C5-C6 -24°; C8-C9-N10-H24 157°,2.71
5,C1-C2-C3-N4 -7°; C2-C3-N4-H20 70°; C2-C3-C5-C6 101°; C8-C9-N10-H24 23°,4.44

CNc1cccc(CN)c1:

conformer,shape,relative energy (kJ/mol)
1,C1-N2-C3-C4 -165°; C6-C7-C8-N9 -141°; C7-C8-N9-H20 63°,0.00
2,C1-N2-C3-C4 164°; C6-C7-C8-N9 89°; C7-C8-N9-H20 -57°,0.02
3,C1-N2-C3-C4 18°; C6-C7-C8-N9 89°; C7-C8-N9-H20 -58°,0.18
4,C1-N2-C3-C4 -19°; C6-C7-C8-N9 -150°; C7-C8-N9-H20 -177°,0.20
5,C1-N2-C3-C4 17°; C6-C7-C8-N9 43°; C7-C8-N9-H20 63°,1.67

C[Si](C)(C)C[C@@](O)(Cl)C#N:

conformer,shape,relative energy (kJ/mol)
1,C1-Si2-C5-C6 -54°; Si2-C5-C6-O7 61°; C5-C6-O7-H22 177°,0.00
2,C1-Si2-C5-C6 -39°; Si2-C5-C6-O7 -173°; C5-C6-O7-H22 -178°,0.77
3,C1-Si2-C5-C6 166°; Si2-C5-C6-O7 -60°; C5-C6-O7-H22 -176°,1.90
4,C1-Si2-C5-C6 -154°; Si2-C5-C6-O7 -176°; C5-C6-O7-H22 50°,7.10
5,C1-Si2-C5-C6 49°; Si2-C5-C6-O7 -58°; C5-C6-O7-H22 -75°,19.22

COC(=O)c1nc2ccc(SC)cc2[nH]1:

conformer,shape,relative energy (kJ/mol)
1,C1-O2-C3-O4 0°; O2-C3-C5-N6 0°; C9-C10-S11-C12 -58°,0.00
2,C1-O2-C3-O4 0°; O2-C3-C5-N6 0°; C9-C10-S11-C12 -115°,1.87
3,C1-O2-C3-O4 0°; O2-C3-C5-N6 -180°; C9-C10-S11-C12 38°,8.29
4,C1-O2-C3-O4 0°; O2-C3-C5-N6 -180°; C9-C10-S11-C12 63°,8.30